## Computed heats of reaction (isolated molecules, 298.15 K, from a machine-learned potential, ±3 kJ/mol)

reaction: ΔH (kJ/mol), ΔG (kJ/mol)
[N-]=[N+]=Nc1ccc(C2CC2)o1 + O[N+](=O)[O-] → [N-]=[N+]=Nc1oc(C2CC2)cc1[N+](=O)[O-] + O: -108, -102
[N-]=[N+]=Nc1ccc(C2CC2)o1 + ClCl → [N-]=[N+]=Nc1ccc(C2(Cl)CC2)o1 + Cl: -115, -111
CN=C(C[N+](=O)[O-])OC + C → CC[N+](=O)[O-] + CN=COC: 3, -3